# Geometry (calculated, gas phase, Å, at the energy minimum)

45
C15H24ClN3O2
C 2.811 -1.740 0.821
C 3.276 -2.140 -0.544
H -0.998 1.625 -0.687
H -2.021 -0.425 -2.663
N -0.976 -0.202 1.917
H -2.140 -3.351 0.124
H -1.620 -0.462 2.651
C 2.541 -3.127 0.324
H 1.520 -3.359 0.057
H -2.692 0.849 -1.616
N 1.687 -0.864 0.920
H 4.336 -2.272 -0.691
H -2.933 -2.962 -1.990
C -1.636 0.042 0.677
Cl -3.050 1.214 0.962
H 2.120 5.055 0.021
C 0.501 1.260 0.873
H 0.558 0.742 3.008
C 1.803 0.467 0.704
H -0.755 1.835 2.534
O 0.880 3.465 1.680
C -1.814 -2.422 0.560
H 2.739 -1.713 -1.377
H -4.469 -2.096 -2.183
C -0.564 0.785 -0.154
C 0.865 2.736 0.715
C -2.198 -1.232 0.059
H 1.395 2.403 -1.333
C 2.332 4.236 -0.662
H 3.098 -3.936 0.768
H 2.496 4.644 -1.658
H 3.242 3.739 -0.332
H -0.134 0.101 -0.885
H 0.269 3.725 -1.043
C 1.180 3.243 -0.674
C -3.678 -2.338 -1.477
O 2.846 1.009 0.378
H -1.182 -2.471 1.429
H 0.811 -1.200 1.295
H -3.757 -0.075 -2.653
H 3.569 -1.607 1.580
N -3.121 -1.102 -0.972
C -2.869 -0.137 -2.029
C -0.161 0.972 2.225
H -4.106 -2.913 -0.658
SMILES: C=C(N(C)C)[C@]1(Cl)C[C@](C(=O)CC)(C(=O)NC2CC2)CN1

45
C15H24ClN3O2
H 0.477 -3.730 4.290
H -2.859 -1.023 -4.415
H 0.126 4.967 1.292
H 0.259 -1.654 1.409
Cl -0.473 -2.319 -0.768
C 0.928 -3.278 3.421
C -0.274 0.389 -0.165
C -0.191 -0.523 -1.396
H 0.250 0.714 -3.677
H -3.600 0.429 -3.714
C -3.344 -0.623 -3.527
C 2.260 -2.591 3.573
C 1.012 -1.786 3.376
H 0.736 -3.788 2.488
C 1.588 1.985 0.312
C -1.195 -0.279 -2.514
C -3.187 -0.539 -1.131
N -2.483 -0.796 -2.377
H -4.120 -1.099 -1.143
H -1.451 0.656 -4.397
N 0.786 -1.159 2.112
H -4.264 -1.175 -3.353
H 2.941 -2.636 2.737
H -3.423 0.525 -1.000
H 1.454 3.023 2.119
H -2.608 -0.887 -0.284
H -0.063 4.197 -0.285
C 1.407 -0.002 1.786
C -0.776 0.399 -3.597
H -0.628 1.363 -0.508
H -0.967 0.029 0.588
H 0.648 -1.227 4.226
N 1.136 -0.380 -1.806
C 0.834 2.928 1.226
O 2.135 0.600 2.559
H 1.530 4.717 0.248
H 2.938 0.171 -0.883
C 1.185 0.502 0.359
H -0.099 2.466 1.554
C 0.591 4.285 0.583
H 2.202 -1.326 -0.236
H 1.419 -1.008 -2.542
H 2.721 -2.570 4.548
C 2.004 -0.328 -0.640
O 2.438 2.383 -0.447
SMILES: C=C(N(C)C)[C@]1(Cl)C[C@@](C(=O)CC)(C(=O)NC2CC2)CN1

25
C8H13NO3
N 0.881 -0.070 -0.403
H -1.069 2.609 2.261
O -1.445 -1.600 -1.627
C -0.489 -2.096 -0.671
H -1.593 0.998 2.743
C -1.487 -0.177 0.239
O -2.879 0.119 -1.750
H -0.954 -2.891 -0.087
O 2.526 -1.496 0.171
H 0.213 -1.216 1.183
C 3.164 0.466 -1.047
H 3.707 1.007 -0.273
C -1.524 1.296 0.601
C -1.007 1.552 2.009
H 2.683 1.185 -1.707
H -2.120 -0.728 0.943
C 2.184 -0.465 -0.381
H -0.950 1.879 -0.122
H 0.621 0.741 -0.933
H -2.553 1.637 0.500
H 0.034 1.244 2.110
C -0.140 -0.896 0.206
H 0.364 -2.485 -1.215
C -2.046 -0.487 -1.141
H 3.879 -0.127 -1.609
SMILES: CC[C@H]1C(=O)OC[C@H]1NC(C)=O